Electron affinities of radicals (computed, isolated molecules, 298.15 K, ±2 kJ/mol)

radical               anion                  electron affinity (kJ/mol)
[CH2]C(=O)CC(C)O      [CH2-]C(=O)CC(C)O      224.2
CC(=O)[CH]C(C)O       CC(=O)[CH-]C(C)O       210.2
CC(=O)CC(C)[O]        CC(=O)CC(C)[O-]        236.9
[CH2]C(=O)CC(O)B(O)O  [CH2-]C(=O)CC(O)B(O)O  235.8
CC(=O)[CH]C(O)B(O)O   CC(=O)[CH-]C(O)B(O)O   231.6
CC(=O)CC(O)B([O])O    CC(=O)CC(O)B([O-])O    306.6
[CH2]C(=O)CC(O)C1CC1  [CH2-]C(=O)CC(O)C1CC1  227.1
CC(=O)[CH]C(O)C1CC1   CC(=O)[CH-]C(O)C1CC1   214.4
CC(=O)CC([O])C1CC1    CC(=O)CC([O-])C1CC1    246.6